**Proton affinities of N#Cc1ccc(N=CC=CC2CC2)cc1, computed (gas phase, 298.15 K, from a machine-learned potential, ±0.6 kcal/mol)**

| ion formed | atom | proton affinity (kcal/mol) |
| --- | --- | --- |
| N#Cc1ccc([NH+]=CC=CC2CC2)cc1 | N | 224.2 |
| [NH+]#Cc1ccc(N=CC=CC2CC2)cc1 | N | 203.6 |